Vibrations (calculated, isolated molecules, harmonic):

**COC(=O)C/C=N\CC(=O)OC, C7H11NO4**

Vibrational wavenumbers, cm⁻¹: 8, 20, 28, 72, 133, 143, 151, 162, 175, 209, 235, 311, 335, 415, 424, 459, 564, 574, 612, 712, 750, 830, 917, 925, 985, 1012, 1018, 1042, 1070, 1109, 1186, 1186, 1208, 1217, 1218, 1230, 1245, 1249, 1359, 1387, 1425, 1441, 1480, 1480, 1496, 1497, 1497, 1509, 1509, 1720, 1799, 1801, 3011, 3059, 3068, 3068, 3112, 3127, 3148, 3151, 3151, 3183, 3183
Zero-point energy: 483.3 kJ/mol
Entropy at 298.15 K (vibrations below 60 cm^-1 counted as 60): 485.4 J/(mol K)
Rotational constants (GHz): 2.125, 0.368, 0.334

**COC(=O)C/C=N/CC(C)(C)C, C9H17NO2**

Vibrational wavenumbers, cm⁻¹: 15, 25, 43, 94, 104, 151, 175, 200, 219, 248, 266, 273, 294, 309, 333, 367, 376, 414, 420, 522, 562, 626, 698, 763, 882, 908, 934, 944, 954, 956, 962, 998, 1035, 1044, 1074, 1094, 1125, 1186, 1210, 1218, 1229, 1244, 1253, 1294, 1323, 1357, 1374, 1401, 1402, 1411, 1430, 1453, 1480, 1484, 1489, 1492, 1494, 1497, 1509, 1511, 1512, 1525, 1733, 1794, 2965, 3022, 3026, 3029, 3030, 3056, 3056, 3067, 3096, 3098, 3099, 3105, 3116, 3121, 3126, 3150, 3182
Zero-point energy: 664.3 kJ/mol
Entropy at 298.15 K (vibrations below 60 cm^-1 counted as 60): 498.6 J/(mol K)
Rotational constants (GHz): 2.227, 0.351, 0.334

**COC(=O)C/C=N/CC(C)C, C8H15NO2**

Vibrational wavenumbers, cm⁻¹: 13, 26, 65, 71, 86, 149, 177, 219, 232, 250, 286, 293, 312, 360, 391, 425, 504, 562, 605, 730, 828, 872, 912, 926, 932, 969, 984, 1011, 1029, 1073, 1119, 1162, 1182, 1186, 1202, 1206, 1224, 1252, 1272, 1322, 1352, 1375, 1384, 1406, 1412, 1422, 1457, 1480, 1491, 1496, 1497, 1502, 1508, 1511, 1519, 1727, 1793, 2960, 3025, 3028, 3038, 3042, 3046, 3065, 3068, 3097, 3103, 3112, 3120, 3142, 3151, 3183
Zero-point energy: 591.8 kJ/mol
Entropy at 298.15 K (vibrations below 60 cm^-1 counted as 60): 480.1 J/(mol K)
Rotational constants (GHz): 3.905, 0.334, 0.328

**COC(=O)C/C=N\CC(C)C, C8H15NO2**

Vibrational wavenumbers, cm⁻¹: 9, 20, 43, 76, 118, 150, 171, 191, 218, 226, 262, 315, 358, 383, 429, 436, 480, 578, 598, 744, 790, 857, 917, 923, 931, 952, 985, 1008, 1016, 1039, 1098, 1153, 1176, 1186, 1204, 1212, 1220, 1234, 1281, 1322, 1356, 1373, 1402, 1406, 1414, 1421, 1441, 1468, 1481, 1496, 1497, 1499, 1509, 1510, 1519, 1706, 1801, 2974, 3023, 3025, 3028, 3041, 3045, 3068, 3092, 3095, 3100, 3111, 3124, 3145, 3151, 3183
Zero-point energy: 591.0 kJ/mol
Entropy at 298.15 K (vibrations below 60 cm^-1 counted as 60): 479.3 J/(mol K)
Rotational constants (GHz): 3.092, 0.358, 0.337

**COC(=O)C/C=N/CC=O, C6H9NO3**

Vibrational wavenumbers, cm⁻¹: 26, 32, 56, 67, 123, 150, 172, 231, 292, 307, 359, 408, 514, 578, 607, 712, 746, 870, 914, 1000, 1031, 1059, 1080, 1097, 1144, 1186, 1209, 1227, 1236, 1245, 1324, 1363, 1402, 1421, 1453, 1465, 1481, 1497, 1509, 1733, 1785, 1794, 2957, 3013, 3050, 3056, 3067, 3069, 3130, 3152, 3185
Zero-point energy: 392.3 kJ/mol
Entropy at 298.15 K (vibrations below 60 cm^-1 counted as 60): 446.1 J/(mol K)
Rotational constants (GHz): 6.712, 0.396, 0.384